Reaction energies, calculated (isolated molecules, 298.15 K, ±0.03 eV)

reaction: type; ΔH (eV); Gibbs energy of reaction (eV)
CC(C)CCCCCN + methane, C -> propane, CCC + CCCCCCN: exchange of groups with methane; 0.183; 0.107
CC(C)CCCCCN + chlorine, ClCl -> CC(C)CCCC(Cl)CN + hydrogen chloride, Cl: chlorination of a saturated carbon; -1.428; -1.361
CC(=O)NCS(=O)(=O)NCCN + chlorine, ClCl -> CC(=O)NCS(=O)(=O)NCC(N)Cl + hydrogen chloride, Cl: chlorination of a saturated carbon; -1.429; -1.429
CC(=O)NCS(=O)(=O)NCCN + methane, C -> ethane, CC + NCCNS(=O)(=O)CNC=O: exchange of groups with methane; 0.352; 0.346
CC(C)(C)c1cccc(O)c1 + chlorine, ClCl -> CC(C)(C)c1ccc(Cl)c(O)c1 + hydrogen chloride, Cl: chlorination of the aromatic ring; -1.343; -1.313
CC(C)(C)c1cccc(O)c1 + chlorine, ClCl -> CC(C)(CCl)c1cccc(O)c1 + hydrogen chloride, Cl: chlorination of a saturated carbon; -1.241; -1.212
CSc1ccc(CO)nn1 + chlorine, ClCl -> CSc1ccc(C(O)Cl)nn1 + hydrogen chloride, Cl: chlorination of a saturated carbon; -1.435; -1.393
CSc1ccc(CO)nn1 + hydrogen peroxide, OO -> CS(=O)c1ccc(CO)nn1 + water, O: oxidation of the sulfur atom with hydrogen peroxide; -2.066; -2.004